Reaction energies, calculated (gas phase, 298.15 K, ±0.6 kcal/mol):

reaction,ΔH (kcal/mol)
O=CC1CCC(O)CC1 + ClCl ⇌ O=CC1(Cl)CCC(O)CC1 + Cl,-31.6